# Calculated bonds broken and formed (gas phase, 298.15 K, bond dissociation enthalpies in kJ/mol, from a machine-learned potential, ±2 kJ/mol)

C=C(C)C1=CC(C#N)C1 + hydrogen chloride, Cl -> C=C(C)C1=CC(Cl)C1 + hydrogen cyanide, C#N: ΔH 48.2 kJ/mol
  broken: C-C in C=C(C)C1=CC(C#N)C1 446.5, Cl-H in hydrogen chloride, Cl 431.1
  formed: C-Cl in C=C(C)C1=CC(Cl)C1 301.1, C-H in hydrogen cyanide, C#N 528.3